**Bond dissociation enthalpy by substituent, computed (isolated molecules, 298.15 K, from a machine-learned potential, ±3 kJ/mol)**

substituent	molecule	product	bond dissociation enthalpy (kJ/mol)
acetyl	CC(=O)c1cccc2cc(C(C)(C)C)[nH]c12	CC(=O)c1cccc2[c]c(C(C)(C)C)[nH]c12 + [H]	500
isopropyl	CC(C)c1cccc2cc(C(C)(C)C)[nH]c12	CC(C)c1cccc2[c]c(C(C)(C)C)[nH]c12 + [H]	499
cyclopropyl	CC(C)(C)c1cc2cccc(C3CC3)c2[nH]1	CC(C)(C)c1[c]c2cccc(C3CC3)c2[nH]1 + [H]	499
chloro	CC(C)(C)c1cc2cccc(Cl)c2[nH]1	CC(C)(C)c1[c]c2cccc(Cl)c2[nH]1 + [H]	500
amino	CC(C)(C)c1cc2cccc(N)c2[nH]1	CC(C)(C)c1[c]c2cccc(N)c2[nH]1 + [H]	499